## Calculated proton affinities (isolated molecules, 298.15 K, ±0.5 kcal/mol)

### CSc1ccnc(S)n1

ion formed: atom; proton affinity (kcal/mol)
CSc1cc[nH+]c(S)n1: N; 221.0
CSc1ccnc(S)[nH+]1: N; 215.7
C[SH+]c1ccnc(S)n1: S; 190.3
CSc1ccnc([SH2+])n1: S; 186.1

### C#CC1CCCC1N

C#CC1CCCC1[NH3+]: N; 222.7

### OCN1C=CNC=C1

OC[NH+]1C=CNC=C1: N; 223.7
OCN1C=C[NH2+]C=C1: N; 219.4

### CS(=O)CCCCl

CS(=[OH+])CCCCl: O; 215.6

### CSCCCCCCl

C[SH+]CCCCCCl: S; 203.1